Electron affinities of radicals, computed (isolated molecules, 298.15 K, machine-learned potential, ±0.6 kcal/mol)

| radical | anion | electron affinity (kcal/mol) |
| --- | --- | --- |
| [C]#CCNS(=O)(=O)c1cccc([N+](=O)[O-])c1 | [C-]#CCNS(=O)(=O)c1cccc([N+](=O)[O-])c1 | 90.2 |
| C#CC[N]S(=O)(=O)c1cccc([N+](=O)[O-])c1 | C#CC[N-]S(=O)(=O)c1cccc([N+](=O)[O-])c1 | 86.3 |
| [C]#CCNS(=O)(=O)c1ccccc1 | [C-]#CCNS(=O)(=O)c1ccccc1 | 83.7 |
| C#CC[N]S(=O)(=O)c1ccccc1 | C#CC[N-]S(=O)(=O)c1ccccc1 | 76.5 |
| [C]#Cc1cccc(S(=O)(=O)NCBr)c1 | [C-]#Cc1cccc(S(=O)(=O)NCBr)c1 | 83.8 |
| [C]#Cc1cccc(S(=O)(=O)NCC#N)c1 | [C-]#Cc1cccc(S(=O)(=O)NCC#N)c1 | 87.3 |
| C#Cc1cccc(S(=O)(=O)[N]CC#N)c1 | C#Cc1cccc(S(=O)(=O)[N-]CC#N)c1 | 88.4 |
| C#Cc1cccc(S(=O)(=O)N[CH]C#N)c1 | C#Cc1cccc(S(=O)(=O)N[CH-]C#N)c1 | 50.2 |